Vibrations of C#CC/C(C)=C\CCO, C8H12O, computed (gas phase, harmonic)

Frequencies (harmonic, cm-1): 45, 56, 104, 146, 160, 198, 266, 324, 348, 364, 410, 428, 483, 522, 603, 646, 655, 780, 859, 878, 925, 936, 960, 1003, 1070, 1075, 1092, 1116, 1178, 1209, 1242, 1284, 1319, 1350, 1379, 1391, 1417, 1422, 1469, 1488, 1494, 1502, 1517, 1726, 2173, 3007, 3028, 3040, 3045, 3091, 3096, 3103, 3117, 3128, 3136, 3463, 3798
Zero-point energy: 472.9 kJ/mol
Entropy at 298.15 K (vibrations below 60 cm^-1 counted as 60): 420.6 J/(mol K)
Rotational constants (GHz): 1.950, 1.279, 0.893